**Calculated tautomers (gas phase, 298.15 K, from a machine-learned potential, ±0.5 kcal/mol)**

tautomer A: tautomer B; ΔH (A to B) (kcal/mol); ΔG (A to B) (kcal/mol)
- CC(=O)OC(C)S(C)=O: C=C(O)OC(C)S(C)=O; 21.6; 23.0
- CC(=O)OC(C)[SiH3]: C=C(O)OC(C)[SiH3]; 27.0; 27.0
- CC(=O)OC(C)c1ccc([N+](=O)[O-])cc1: C=C(O)OC(C)c1ccc([N+](=O)[O-])cc1; 25.8; 26.4
- CC(=O)OC(C)c1ccco1: C=C(O)OC(C)c1ccco1; 26.9; 27.5
- CC(=O)OC(C)c1cccs1: C=C(O)OC(C)c1cccs1; 26.3; 26.9
- CC(=O)OC(C)c1ccncc1: C=C(O)OC(C)c1ccncc1; 25.7; 26.4